**Enthalpies of homolysis of CB(C)CS(C)(=O)=O (computed, isolated molecules, 298.15 K, from a machine-learned potential, ±0.5 kcal/mol)**

bond,radicals formed,enthalpy of homolysis (kcal/mol)
C-B,[CH3] + C[B]CS(C)(=O)=O,103.6
C-B,C[B]C + [CH2]S(C)(=O)=O,107.7
C-S,[CH2]B(C)C + C[S](=O)=O,68.0
C-S,CB(C)C[S](=O)=O + [CH3],71.0
C-H,[CH2]B(C)CS(C)(=O)=O + [H],96.0
C-H,CB(C)[CH]S(C)(=O)=O + [H],97.1
C-H,[CH2]S(=O)(=O)CB(C)C + [H],104.5